# Geometry, computed (gas phase, Å, at the energy minimum)

35
C14H17FO3
C -0.60 0.07 -0.15
H 0.98 2.92 -5.23
C -0.77 1.02 -3.07
C 0.55 2.58 -4.29
H -1.81 0.43 1.57
C 0.26 2.85 -1.93
H -0.04 3.11 -0.10
C -1.65 -0.37 0.85
H 1.26 -3.40 1.48
H 1.80 -0.68 2.74
O -1.07 1.33 -0.68
H -0.44 0.87 -5.17
C 1.44 -2.82 2.38
H -0.56 -0.69 3.34
H 1.42 0.75 -0.32
H -0.47 -3.63 3.25
H 0.75 0.92 1.31
H -0.53 -0.65 -0.96
C 1.20 -1.34 2.10
C -0.23 1.43 -4.28
C -0.25 -1.48 2.65
H -1.00 -2.43 0.87
O 1.37 -0.98 0.75
C -1.31 -1.66 1.59
C 0.79 0.27 0.43
H 1.40 4.19 -3.13
H 0.50 -2.65 4.36
F -1.55 -0.08 -3.03
H -2.59 -0.49 0.30
H -2.21 -2.04 2.07
C 0.22 -2.80 3.32
C -0.52 1.70 -1.88
C 0.80 3.30 -3.13
O 0.48 3.55 -0.79
H 2.41 -3.10 2.80
SMILES: Oc1cccc(F)c1O[C@@H]1CC[C@H]2CC[C@H]2OC1

42
C17H20N4O
N -1.12 -1.51 -1.75
H 2.20 -1.05 2.20
N 0.16 2.87 -0.47
C 2.56 1.70 2.02
C -3.57 1.64 1.03
C 1.46 1.31 1.00
O -3.82 0.14 -0.76
C -1.58 3.01 1.24
C 1.11 -1.88 -0.95
H -1.00 3.75 1.76
H 0.52 1.11 1.52
C 2.84 -0.62 1.42
C -1.50 -4.10 -2.55
H -3.22 3.04 2.61
H 2.16 2.76 -0.50
H 0.50 -4.45 -1.83
H 2.99 2.67 1.80
H 2.56 0.24 -0.52
C 1.25 2.37 -0.04
N 0.80 -0.83 -0.01
H 0.06 -0.26 -0.40
H 2.13 1.75 3.02
C -0.15 -2.41 -1.58
H 1.78 -1.54 -1.77
C -3.06 1.08 -0.14
H 1.63 -2.70 -0.45
H -3.31 -0.33 -1.44
N -2.28 -1.85 -2.29
H -4.53 1.32 1.40
H -3.45 -3.31 -3.10
C 3.62 0.58 1.94
C -2.48 -3.11 -2.68
C -0.30 -3.74 -1.98
H 4.10 0.39 2.90
H 4.39 0.85 1.23
H -1.44 1.08 -1.56
C 1.93 -0.00 0.36
C -1.83 1.49 -0.63
C -2.82 2.60 1.71
H -1.70 -5.10 -2.88
H 3.48 -1.41 1.03
C -1.08 2.44 0.07
SMILES: Oc1cccc(/N=C\[C@@H]2CCC[C@H]2NCc2cccnn2)c1

32
C17H13NO
H -0.22 -3.47 -5.42
H -2.24 -3.53 -3.98
C 0.89 2.41 4.65
H 2.94 -0.84 -3.02
C 2.05 -0.85 -2.39
C 0.91 -1.57 -2.84
N 0.97 0.46 0.86
H 1.70 2.33 5.36
H 1.79 -2.23 -4.71
C -0.09 1.85 2.51
C -0.21 -2.95 -4.48
C 0.97 1.75 3.43
C -0.23 -1.59 -2.01
H -3.14 -2.85 -2.01
H -2.16 3.86 4.30
C -0.23 -0.90 -0.78
C -0.04 1.16 1.22
H 2.92 0.32 -0.83
C -1.37 -2.32 -2.45
H -2.02 2.69 2.13
H 1.83 1.16 3.17
C 2.05 -0.21 -1.19
O -2.45 -2.32 -1.62
C -1.21 2.61 2.84
C -0.24 3.17 4.97
C -1.29 3.27 4.06
C 0.90 -2.26 -4.08
H -0.91 1.29 0.57
H -1.10 -0.96 -0.14
C -1.36 -2.98 -3.66
H -0.30 3.68 5.92
C 0.89 -0.21 -0.37
SMILES: Oc1cccc2ccc(/N=C/c3ccccc3)cc12

32
C17H13NO
C 1.52 0.15 4.04
C 0.18 -1.09 2.45
C 2.54 0.25 3.11
H -0.39 -2.24 -3.23
H -1.54 0.68 0.60
C -1.33 -1.32 -0.10
H 0.20 2.20 -4.84
N -1.75 -1.94 1.10
H 0.09 -0.25 -4.62
C -0.64 -1.60 -2.40
C -1.10 -1.79 2.19
C -0.85 2.03 -1.63
H 3.19 -0.27 1.13
C 2.39 -0.33 1.85
H -1.10 3.71 -0.77
H -1.56 -2.23 3.07
C 1.22 -0.99 1.52
C -0.57 -0.20 -2.56
H 1.11 -1.44 0.54
C -1.29 0.04 -0.23
H -0.44 -0.62 4.45
H -1.09 -3.23 -1.08
C -1.03 -2.16 -1.20
O -1.19 2.79 -0.55
H 1.63 0.60 5.02
H -0.40 3.66 -2.93
H 3.46 0.77 3.35
C -0.11 1.75 -3.91
C -0.17 0.39 -3.79
C 0.35 -0.53 3.72
C -0.91 0.62 -1.46
C -0.45 2.58 -2.82
SMILES: Oc1cccc2ccc(/N=C\c3ccccc3)cc12

16
C7H6F2O
H -0.08 0.23 2.90
H -0.38 -2.00 -2.28
F 0.14 2.67 -1.43
C 0.13 0.66 -0.22
C -0.36 -1.34 1.05
F 1.84 2.27 -0.12
C 0.01 -0.08 -1.40
O 0.08 0.78 2.13
H 0.15 0.43 -2.34
H -0.51 -1.82 2.01
C 0.49 2.11 -0.25
C -0.48 -2.06 -0.13
H 0.02 2.68 0.55
C -0.29 -1.43 -1.36
C -0.05 0.02 1.00
H -0.72 -3.11 -0.09
SMILES: Oc1ccccc1C(F)F

33
C13H16F2O2
H -0.87 1.32 -3.09
F 1.22 0.08 -3.85
H -0.62 3.49 -2.14
O -0.98 1.04 2.31
C -0.42 -3.55 1.06
C 0.81 -1.27 2.11
C 1.22 1.23 -3.11
O 1.44 -0.19 2.64
H -1.94 -2.20 0.37
C -0.13 2.70 -1.58
F 1.37 2.26 -3.99
H 2.10 1.21 -2.47
H -1.91 2.25 -0.43
H -0.68 3.08 0.52
C -0.40 -1.14 1.41
C -0.83 2.35 -0.27
H 0.80 0.54 2.68
C 1.40 -2.52 2.26
H -1.19 -0.25 -1.44
H 0.88 3.05 -1.36
H -2.03 0.09 0.80
C -0.24 0.98 0.06
H -0.90 -4.43 0.66
C -1.00 -2.30 0.90
H -1.51 0.60 2.99
H 2.33 -2.58 2.81
C -0.24 0.26 -1.29
H 0.54 -0.51 -1.36
C -0.07 1.37 -2.35
H 0.79 1.11 0.40
C -1.00 0.21 1.14
H 1.27 -4.61 1.87
C 0.79 -3.65 1.74
SMILES: Oc1ccccc1[C@@H](O)[C@@H]1CC[C@@H](C(F)F)C1